## Computed binding of pairs of molecules (isolated molecules, best geometry found, against the relaxed molecules far apart, ±0.4 kJ/mol)

pair: binding energy (kJ/mol)
cyclobutane (C1CCC1) with acetonitrile (CC#N): 9
C=C/C=C/C[SiH3] with chloromethane (CCl): 15